# Reaction enthalpies from bond strengths, calculated (isolated molecules, 298.15 K, bond dissociation enthalpies in kcal/mol, ±0.5 kcal/mol)

Cc1cncc(S(C)(=O)=O)c1 + hydrogen ([H][H]) → methane (C) + 3-methylsulfonylpyridine (CS(=O)(=O)c1cccnc1); broken C-C in Cc1cncc(S(C)(=O)=O)c1 104.9, H-H in hydrogen ([H][H]) 104.1; formed C-H in methane (C) 104.7, C-H in 3-methylsulfonylpyridine (CS(=O)(=O)c1cccnc1) 113.8; ΔH 209.0 - 218.5 = -9.5 kcal/mol